# Proton affinities of O=C(NCS)c1cccc(Cl)c1 (computed, isolated molecules, 298.15 K, ±2 kJ/mol)

| ion formed | atom | proton affinity (kJ/mol) |
| --- | --- | --- |
| [OH+]=C(NCS)c1cccc(Cl)c1 | O | 878 |